Electron affinities of radicals, computed (isolated molecules, 298.15 K, from a machine-learned potential, ±0.4 kcal/mol)

radical	anion	electron affinity (kcal/mol)
COC1CCC[N]CC1	COC1CCC[N-]CC1	19.6
NC(=O)[C](F)Cl	NC(=O)[C-](F)Cl	40.0
C=C[CH]C=[O+][O-]	C=C[CH-]C=[O+][O-]	46.7
O=C([CH]Cl)OCCl	O=C([CH-]Cl)OCCl	53.9
[NH]C(=O)C(F)Cl	[NH-]C(=O)C(F)Cl	79.7
[C]#CCn1nnc(F)n1	[C-]#CCn1nnc(F)n1	85.0